## Calculated isomers (isolated molecules, 298.15 K)

### C10H13N3 (±0.6 kcal/mol)

isomer: relative enthalpy (kcal/mol)
CCc1ccc2nc(CN)[nH]c2c1: 0.0
CCc1nc2ccc(CN)cc2[nH]1: 1.3
CN(C)c1cc2cccc(N)c2[nH]1: 16.3
CC(C)(C)c1cncc2[nH]ncc12: 20.9
CC(C)(C)c1ccc2[nH]nnc2c1: 26.5

### C4H7ClO2 (±0.17 kcal/mol)

O/C=C\OCCCl: 0.0
O/C=C/OCCCl: 5.1

### C11H11NO5S2 (±0.8 kcal/mol)

CS(=O)(=O)c1ccc2nc(O)ccc2c1S(C)(=O)=O: 0.0
CC(=O)S[C@H]1C[C@@H]1S(=O)(=O)c1ccc(C(=O)O)cn1: 4.1
C#C[C@]1([N+](=O)[O-])C[C@H](C(=O)OCCO)[C@H](C#CS)S1: 132.4

### C6H9NO2 (±0.4 kcal/mol)

C=CC/C(O)=C/C(N)=O: 0.0
N#CCC/C(O)=C/CO: 17.0
N#CC/C(O)=C/CCO: 17.6
COC/C(O)=C/CC#N: 29.8

### C12H16O (±0.2 kcal/mol)

C1=C[C@@H]([C@H]2CO2)C=C[C@H]1C1CCC1: 0.0
C1=C[C@@H]([C@H]2CO2)C=C[C@@H]1C1CCC1: 0.0

### C5H13NO3S2 (±0.2 kcal/mol)

C[S@](=O)C[C@H](CN)S(C)(=O)=O: 0.0
C[S@](=O)C[C@@H](CN)S(C)(=O)=O: 0.8

### C6H11NO (±0.4 kcal/mol)

C=C(C)COC(C)=N: 0.0
CC(C)COCC#N: 1.3
C=C(C)CC(=N)OC: 1.6
C=CCCC(=N)OC: 5.6
C#CCOCN(C)C: 48.4

### C3H6ClNO3S (±0.4 kcal/mol)

C[S@](=O)N[C@H](Cl)C(=O)O: 0.0
O=CCS(=O)(=O)NCCl: 6.6
O=CCNS(=O)(=O)CCl: 10.4
CS(=O)(=O)/C(CCl)=N/O: 44.0